Calculated bond lengths and angles (isolated molecules, atoms numbered as in the SMILES, hydrogens last)

**Cl[C@@H]1CNCOC1**

bond	length (Å)
Cl1-C2	1.785
C2-C3	1.523
C3-N4	1.458
N4-C5	1.435
C5-O6	1.423
O6-C7	1.414
C7-C2	1.521
C2-H8	1.088
C3-H9	1.088
C3-H10	1.092
N4-H11	1.012
C5-H12	1.085
C5-H13	1.095
C7-H14	1.097
C7-H15	1.087

angle	value (degrees)
Cl1-C2-C3	110.4
Cl1-C2-C7	109.3
C3-C2-C7	109.7
C2-C3-N4	110.9
C3-N4-C5	111.2
N4-C5-O6	114.1
C5-O6-C7	110.3
O6-C7-C2	109.6

**NCCO[SiH2]c1ccc(F)cc1**

bond	length (Å)
N1-C2	1.460
C2-C3	1.509
C3-O4	1.424
O4-Si5	1.638
Si5-C6	1.859
C6:C7	1.401
C7:C8	1.390
C8:C9	1.383
C9-F10	1.343
C9:C11	1.383
C11:C12	1.390
C12:C6	1.400
N1-H13	1.011
N1-H14	1.012
C2-H15	1.095
C2-H16	1.090
C3-H17	1.093
C3-H18	1.092
Si5-H19	1.472
Si5-H20	1.481
C7-H21	1.083
C8-H22	1.080
C11-H23	1.080
C12-H24	1.083

angle	value (degrees)
N1-C2-C3	109.1
C2-C3-O4	108.1
C3-O4-Si5	122.6
O4-Si5-C6	110.8
Si5-C6-C7	121.2
Si5-C6-C12	120.6
C7-C6-C12	118.2
C6-C7-C8	121.2
C7-C8-C9	118.4
C8-C9-F10	118.8
C8-C9-C11	122.5
F10-C9-C11	118.7
C9-C11-C12	118.2
C11-C12-C6	121.5